Isomers, computed (gas phase, 298.15 K, ±0.009 eV)

**C10H8N2**

isomer	ΔH relative to the lowest isomer listed (eV)
N#Cc1ccc(/C=C/C=N)cc1	0.000
N#Cc1ccc(/C=C\C=N)cc1	0.146

**C12H16N4O4S**

isomer	ΔH relative to the lowest isomer listed (eV)
C[C@H]1CNC[C@H]2C[C@@H]2[C@@H](S(=O)(=O)c2onnc2O)[C@H]1C#N	0.000
C[C@H]1CNC[C@@H]2C[C@H]2[C@H](S(=O)(=O)c2onnc2O)[C@@H]1C#N	0.153
C[C@H]1CNC[C@H]2C[C@@H]2[C@H](S(=O)(=O)c2onnc2O)[C@H]1C#N	0.155
C[C@H]1CNC[C@@H]2C[C@H]2[C@@H](S(=O)(=O)c2onnc2O)[C@H]1C#N	0.247

**C6H8N2O2**

isomer	ΔH relative to the lowest isomer listed (eV)
C#CC/C(C[N+](=O)[O-])=N\C	0.000
C#CC/C(C[N+](=O)[O-])=N/C	0.024

**C10H11N**

isomer	ΔH relative to the lowest isomer listed (eV)
C=C(/C=C/C)c1ccncc1	0.000
C=C(/C=C\C)c1ccncc1	0.081

**C9H14O**

isomer	ΔH relative to the lowest isomer listed (eV)
C[C@H]1CC[C@H](C2CC2)C1=O	0.000
C[C@H]1CC[C@@H](C2CC2)C1=O	0.021

**C12H12O2**

isomer	ΔH relative to the lowest isomer listed (eV)
O=C(O)[C@H]1C[C@H]1/C=C/c1ccccc1	0.000
O=C(O)[C@H]1C[C@@H]1/C=C/c1ccccc1	0.012
O=C(O)[C@H]1C[C@@H]1/C=C\c1ccccc1	0.070
O=C(O)[C@H]1C[C@H]1/C=C\c1ccccc1	0.081

**C7H12N2O3**

isomer	ΔH relative to the lowest isomer listed (eV)
CC(=O)N[C@H]1C[C@@H](C(N)=O)CO1	0.000
CC(=O)N[C@H]1C[C@H](C(N)=O)CO1	0.084

**C9H14O2**

isomer	ΔH relative to the lowest isomer listed (eV)
CC(=O)O[C@H]1C[C@@H]1C1CCC1	0.000
CC(=O)O[C@H]1C[C@H]1C1CCC1	0.007